Calculated reaction enthalpies from bond strengths (gas phase, 298.15 K, bond dissociation enthalpies in kcal/mol, ±0.5 kcal/mol)

CS(=O)(=O)OCC=O + hydrogen chloride, Cl → CS(=O)(=O)OC(Cl)C=O + hydrogen, [H][H]
Broken: C-H in CS(=O)(=O)OCC=O 91.0, Cl-H in hydrogen chloride, Cl 103.0
Formed: C-Cl in CS(=O)(=O)OC(Cl)C=O 71.3, H-H in hydrogen, [H][H] 104.1
ΔH = 194.0 - 175.4 = 18.6 kcal/mol

NCCC(=O)CCO + hydrogen bromide, Br → NBr + CCC(=O)CCO
Broken: N-C in NCCC(=O)CCO 86.9, Br-H in hydrogen bromide, Br 87.2
Formed: N-Br in NBr 52.1, C-H in CCC(=O)CCO 101.8
ΔH = 174.1 - 153.9 = 20.2 kcal/mol

NCC=CC(=O)CCl + hydrogen, [H][H] → C=CCN + O=CCCl
Broken: C-C in NCC=CC(=O)CCl 97.1, H-H in hydrogen, [H][H] 104.1
Formed: C-H in C=CCN 111.3, C-H in O=CCCl 89.3
ΔH = 201.2 - 200.6 = 0.6 kcal/mol

CCc1coc(C#N)n1 + chloromethane, CCl → methane, C + N#Cc1nc(CCCl)co1
Broken: H-C in CCc1coc(C#N)n1 102.3, C-Cl in chloromethane, CCl 83.6
Formed: H-C in methane, C 104.7, C-Cl in N#Cc1nc(CCCl)co1 85.4
ΔH = 185.9 - 190.1 = -4.2 kcal/mol

C=CCCO[N+](=O)[O-] + methane, C → CCCO[N+](=O)[O-] + ethylene, C=C
Broken: C-C in C=CCCO[N+](=O)[O-] 101.0, C-H in methane, C 104.7
Formed: C-C in CCCO[N+](=O)[O-] 90.8, C-H in ethylene, C=C 110.5
ΔH = 205.7 - 201.3 = 4.4 kcal/mol